Reaction energies (computed, isolated molecules, 298.15 K, from a machine-learned potential, ±0.03 eV)

| reaction | type | heat of reaction (eV) | ΔG (eV) |
| --- | --- | --- | --- |
| CSc1c[nH]c(C(C)(C)Cl)n1 + hydrogen chloride (Cl) = CSc1c[nH]c(C(C)C)n1 + chlorine (ClCl) | reverse of the chlorination of a saturated carbon | 1.424 | 1.372 |
| CC(C)c1nc(S(C)=O)c[nH]1 + water (O) = CSc1c[nH]c(C(C)C)n1 + hydrogen peroxide (OO) | reverse of the oxidation of the sulfur atom with hydrogen peroxide | 2.210 | 2.136 |
| CSc1nc(C(C)C)[nH]c1Cl + hydrogen chloride (Cl) = CSc1c[nH]c(C(C)C)n1 + chlorine (ClCl) | reverse of the chlorination of the aromatic ring | 1.126 | 1.104 |
| propane (CCC) + CSc1c[nH]c(C)n1 = CSc1c[nH]c(C(C)C)n1 + methane (C) | reverse of the exchange of groups with methane | -0.174 | -0.070 |
| CSc1c[nH]c(C(C)CCl)n1 + hydrogen chloride (Cl) = CSc1c[nH]c(C(C)C)n1 + chlorine (ClCl) | reverse of the chlorination of a saturated carbon | 1.273 | 1.240 |
| CSc1nc(C(C)C)[nH]c1[N+](=O)[O-] + water (O) = CSc1c[nH]c(C(C)C)n1 + nitric acid (O[N+](=O)[O-]) | reverse of the nitration of the aromatic ring with nitric acid | 1.355 | 1.271 |
| O=C(CCl)Oc1ncc(C(=O)O)cn1 + hydrogen chloride (Cl) = CC(=O)Oc1ncc(C(=O)O)cn1 + chlorine (ClCl) | reverse of the chlorination of a saturated carbon | 0.964 | 0.923 |
| CNC(=O)c1cnc(OC(C)=O)nc1 + water (O) = CC(=O)Oc1ncc(C(=O)O)cn1 + methylamine (CN) | reverse of the condensation of the acid with methylamine | 0.275 | 0.246 |
| CC(=O)Oc1ncc(C)cn1 + formic acid (O=CO) = CC(=O)Oc1ncc(C(=O)O)cn1 + methane (C) | reverse of the exchange of groups with methane | -0.332 | -0.210 |
| CC(=O)Oc1ncc(C(=O)O)c([N+](=O)[O-])n1 + water (O) = CC(=O)Oc1ncc(C(=O)O)cn1 + nitric acid (O[N+](=O)[O-]) | reverse of the nitration of the aromatic ring with nitric acid | 0.874 | 0.808 |
| COC(=O)c1cnc(OC(C)=O)nc1 + water (O) = CC(=O)Oc1ncc(C(=O)O)cn1 + methanol (CO) | reverse of the esterification with methanol | 0.233 | 0.179 |
| CC(=O)Oc1ncccn1 + carbon dioxide (O=C=O) = CC(=O)Oc1ncc(C(=O)O)cn1 | reverse of the loss of carbon dioxide | 0.258 | 0.723 |
| acetic acid (CC(=O)O) + O=C(O)c1cnc(O)nc1 = CC(=O)Oc1ncc(C(=O)O)cn1 + water (O) | reverse of the hydrolysis of the C(=O)-O bond | 0.379 | 0.422 |
| CC(=O)Oc1ncc(C(=O)O)c(Cl)n1 + hydrogen chloride (Cl) = CC(=O)Oc1ncc(C(=O)O)cn1 + chlorine (ClCl) | reverse of the chlorination of the aromatic ring | 1.108 | 1.074 |
| ethylene (C=C) + Cc1ccc2cc[nH]c2c1 = C=Cc1ccc2cc[nH]c2c1 + methane (C) | reverse of the exchange of groups with methane | -0.321 | -0.259 |
| C=Cc1ccc2cc[nH]c2c1Cl + hydrogen chloride (Cl) = C=Cc1ccc2cc[nH]c2c1 + chlorine (ClCl) | reverse of the chlorination of the aromatic ring | 1.297 | 1.271 |
| ClCCc1ccc2cc[nH]c2c1 = C=Cc1ccc2cc[nH]c2c1 + hydrogen chloride (Cl) | reverse of the addition of hydrogen chloride to the C=C bond | 0.556 | 0.106 |
| C=Cc1cc2[nH]ccc2cc1Cl + hydrogen chloride (Cl) = C=Cc1ccc2cc[nH]c2c1 + chlorine (ClCl) | reverse of the chlorination of the aromatic ring | 1.225 | 1.197 |
| CC(Br)c1ccc2cc[nH]c2c1 = C=Cc1ccc2cc[nH]c2c1 + hydrogen bromide (Br) | reverse of the addition of hydrogen bromide to the C=C bond | 0.710 | 0.237 |
| C=Cc1ccc2c([N+](=O)[O-])c[nH]c2c1 + water (O) = C=Cc1ccc2cc[nH]c2c1 + nitric acid (O[N+](=O)[O-]) | reverse of the nitration of the aromatic ring with nitric acid | 1.324 | 1.260 |
| CC(Cl)c1ccc2cc[nH]c2c1 = C=Cc1ccc2cc[nH]c2c1 + hydrogen chloride (Cl) | reverse of the addition of hydrogen chloride to the C=C bond | 0.613 | 0.142 |
| CCc1ccc2cc[nH]c2c1 = C=Cc1ccc2cc[nH]c2c1 + hydrogen ([H][H]) | reverse of the hydrogenation of the C=C bond | 1.198 | 0.830 |
| NCC1CCC(CCl)C1 + hydrogen chloride (Cl) = CC1CCC(CN)C1 + chlorine (ClCl) | reverse of the chlorination of a saturated carbon | 1.257 | 1.229 |
| CC1CCC(C)C1 + methylamine (CN) = CC1CCC(CN)C1 + methane (C) | reverse of the exchange of groups with methane | -0.206 | -0.113 |
| CC1CCC(CN)C1Cl + hydrogen chloride (Cl) = CC1CCC(CN)C1 + chlorine (ClCl) | reverse of the chlorination of a saturated carbon | 1.421 | 1.399 |